Computed heats of reaction (gas phase, 298.15 K, ±3 kJ/mol):

| reaction | type | heat of reaction (kJ/mol) | Gibbs energy of reaction (kJ/mol) |
| --- | --- | --- | --- |
| CC(C)c1cc(O)n[nH]1 + chlorine, ClCl = CC(C)(Cl)c1cc(O)n[nH]1 + hydrogen chloride, Cl | chlorination of a saturated carbon | -133 | -129 |
| CC(C)c1cc(O)n[nH]1 + methane, C = ethane, CC + CCc1cc(O)n[nH]1 | exchange of groups with methane | 17 | 12 |
| CC(C)c1cc(O)n[nH]1 + chlorine, ClCl = CC(CCl)c1cc(O)n[nH]1 + hydrogen chloride, Cl | chlorination of a saturated carbon | -120 | -116 |
| CC(C)c1cc(O)n[nH]1 + methane, C = propane, CCC + Cc1cc(O)n[nH]1 | exchange of groups with methane | 15 | 6 |